**Conformers, calculated (gas phase, atoms numbered as in the SMILES, hydrogens last, ±0.004 eV)**

COC(=O)[C@H]1NC(=O)[C@@H]1C1CCC1

conformer: shape | relative energy (eV)
1: C1-O2-C3-O4 0°; O2-C3-C5-N6 -178°; C7-C9-C10-C11 62° | 0.000
2: C1-O2-C3-O4 1°; O2-C3-C5-N6 -15°; C7-C9-C10-C11 61° | 0.032
3: C1-O2-C3-O4 0°; O2-C3-C5-N6 -180°; C7-C9-C10-C11 -177° | 0.032
4: C1-O2-C3-O4 -1°; O2-C3-C5-N6 -180°; C7-C9-C10-C11 81° | 0.040

COC(=O)[C@H]1NC(=O)[C@H]1[C@@H]1CO1

1: C1-O2-C3-O4 -4°; O2-C3-C5-N6 169°; C7-C9-C10-C11 -105° | 0.000
2: C1-O2-C3-O4 8°; O2-C3-C5-N6 -7°; C7-C9-C10-C11 149° | 0.017

COC(=O)[C@H]1NC(=O)[C@@H]1C=O

1: C1-O2-C3-O4 1°; O2-C3-C5-N6 -173°; C7-C9-C10-O11 -102° | 0.000
2: C1-O2-C3-O4 0°; O2-C3-C5-N6 45°; C7-C9-C10-O11 -101° | 0.036

COC(=O)[C@H]1NC(=O)[C@H]1CN

1: C1-O2-C3-O4 6°; O2-C3-C5-N6 15°; C7-C9-C10-N11 42°; C9-C10-N11-H20 166° | 0.000
2: C1-O2-C3-O4 -5°; O2-C3-C5-N6 -169°; C7-C9-C10-N11 46°; C9-C10-N11-H20 170° | 0.003
3: C1-O2-C3-O4 -1°; O2-C3-C5-N6 -179°; C7-C9-C10-N11 -73°; C9-C10-N11-H20 179° | 0.051
4: C1-O2-C3-O4 -1°; O2-C3-C5-N6 179°; C7-C9-C10-N11 -180°; C9-C10-N11-H20 65° | 0.080
5: C1-O2-C3-O4 -7°; O2-C3-C5-N6 150°; C7-C9-C10-N11 164°; C9-C10-N11-H20 66° | 0.082

COC(=O)[C@H]1NC(=O)[C@H]1OC(F)(F)F

1: C1-O2-C3-O4 -3°; O2-C3-C5-N6 179°; C7-C9-O10-C11 -149°; C9-O10-C11-F12 -55° | 0.000
2: C1-O2-C3-O4 3°; O2-C3-C5-N6 -16°; C7-C9-O10-C11 -154°; C9-O10-C11-F12 -175° | 0.034
3: C1-O2-C3-O4 -2°; O2-C3-C5-N6 -165°; C7-C9-O10-C11 21°; C9-O10-C11-F12 41° | 0.133

COC(=O)[C@H]1NC(=O)[C@@H]1OC(F)(F)F

1: C1-O2-C3-O4 0°; O2-C3-C5-N6 179°; C7-C9-O10-C11 169°; C9-O10-C11-F12 -179° | 0.000
2: C1-O2-C3-O4 -1°; O2-C3-C5-N6 179°; C7-C9-O10-C11 106°; C9-O10-C11-F12 -177° | 0.028
3: C1-O2-C3-O4 1°; O2-C3-C5-N6 60°; C7-C9-O10-C11 175°; C9-O10-C11-F12 59° | 0.041
4: C1-O2-C3-O4 0°; O2-C3-C5-N6 94°; C7-C9-O10-C11 173°; C9-O10-C11-F12 -63° | 0.042